Geometry and vibrations (computed, isolated molecules, Å, at the energy minimum):

O=C[C@@H]1C[C@@H]2SCC[C@]2(S(=O)(=O)c2nccc3ncncc23)CO1, C15H15N3O4S2

Frequencies (harmonic, cm-1): 16, 46, 58, 68, 81, 91, 137, 143, 161, 164, 171, 189, 202, 241, 249, 281, 291, 318, 325, 348, 388, 409, 420, 442, 453, 468, 491, 519, 531, 534, 566, 581, 582, 610, 667, 701, 704, 715, 746, 779, 806, 834, 840, 861, 874, 879, 912, 928, 950, 970, 979, 998, 998, 1011, 1020, 1020, 1031, 1070, 1073, 1098, 1114, 1123, 1152, 1163, 1189, 1191, 1198, 1216, 1244, 1259, 1266, 1277, 1308, 1311, 1318, 1338, 1344, 1349, 1361, 1369, 1372, 1377, 1398, 1400, 1415, 1445, 1449, 1487, 1496, 1502, 1512, 1516, 1601, 1610, 1651, 1783, 2965, 2998, 3027, 3067, 3067, 3077, 3086, 3116, 3125, 3140, 3155, 3196, 3198, 3199, 3223
Zero-point energy: 776 kJ/mol
Entropy at 298.15 K (vibrations below 60 cm^-1 counted as 60): 610.4 J/(mol K)
Rotational constants (GHz): 0.565, 0.121, 0.117

39
O=C[C@@H]1C[C@@H]2SCC[C@]2(S(=O)(=O)c2nccc3ncncc23)CO1 C15H15N3O4S2
O -1.8471 5.3587 1.4696
C -2.1527 4.1932 1.4801
C -1.1264 3.0863 1.6265
C -0.0198 3.1837 0.5779
C -0.3819 2.3700 -0.6565
S -1.9121 2.9710 -1.4625
C -2.7908 1.3942 -1.3099
C -1.6995 0.3361 -1.2508
C -0.6290 0.8710 -0.2972
S 0.9691 0.0875 -0.6126
O 1.2308 0.1308 -2.0232
O 1.9378 0.6443 0.2917
C 0.8150 -1.6462 -0.1750
N -0.3201 -2.0383 0.3320
C -0.4372 -3.3504 0.6866
C 0.5676 -4.2646 0.5390
C 1.7990 -3.8391 -0.0094
N 2.8156 -4.7287 -0.1647
C 3.9207 -4.2463 -0.6773
N 4.1712 -2.9679 -1.0703
C 3.1936 -2.1066 -0.9243
C 1.9393 -2.4903 -0.3825
C -1.0250 0.7658 1.1881
O -1.8408 1.8614 1.5467
H -3.2004 3.8551 1.4254
H -0.6894 3.1904 2.6273
H 0.9236 2.8073 0.9726
H 0.1227 4.2334 0.3233
H 0.4133 2.4534 -1.3963
H -3.4282 1.2683 -2.1818
H -3.3984 1.3961 -0.4078
H -2.0785 -0.6238 -0.9049
H -1.2632 0.2104 -2.2417
H -1.3936 -3.6326 1.1025
H 0.4478 -5.2974 0.8296
H 4.7407 -4.9393 -0.8087
H 3.3779 -1.0867 -1.2343
H -0.1355 0.7188 1.8237
H -1.6163 -0.1291 1.3488

O=C(NC(=O)[C@@H]1CCN1)C1C[C@H]2CCC[C@@H]2C1, C13H20N2O2

Frequencies (harmonic, cm-1): 24, 29, 55, 69, 96, 101, 110, 123, 186, 204, 230, 252, 293, 318, 369, 410, 468, 505, 523, 577, 593, 644, 652, 712, 739, 756, 765, 783, 796, 833, 840, 879, 882, 903, 950, 956, 961, 966, 969, 977, 999, 1023, 1030, 1037, 1071, 1078, 1108, 1114, 1138, 1139, 1143, 1146, 1170, 1212, 1216, 1218, 1238, 1241, 1256, 1260, 1270, 1273, 1284, 1298, 1304, 1318, 1320, 1322, 1327, 1359, 1372, 1386, 1398, 1409, 1411, 1491, 1495, 1498, 1502, 1509, 1519, 1520, 1533, 1760, 1776, 2976, 2993, 3041, 3044, 3045, 3059, 3062, 3064, 3065, 3090, 3093, 3100, 3102, 3109, 3113, 3115, 3120, 3167, 3508, 3538
Zero-point energy: 852 kJ/mol
Entropy at 298.15 K (vibrations below 60 cm^-1 counted as 60): 532.0 J/(mol K)
Rotational constants (GHz): 1.411, 0.198, 0.189

37
O=C(NC(=O)[C@@H]1CCN1)C1C[C@H]2CCC[C@@H]2C1 C13H20N2O2
O -0.9154 2.1788 0.0866
C -0.5837 1.0730 0.4531
N 0.1039 0.9734 1.6704
C 0.5739 -0.1222 2.3512
O 0.5026 -1.2785 1.9892
C 1.1810 0.2384 3.6915
C 0.2152 0.1931 4.8997
C 0.8639 1.5203 5.3319
N 1.3958 1.6760 3.9546
C -0.8203 -0.1948 -0.3238
C 0.5206 -0.6777 -0.9894
C 0.2777 -0.3932 -2.4596
C 0.9301 -1.1289 -3.6175
C -0.1063 -0.9493 -4.7673
C -1.4285 -0.4587 -4.1047
C -1.1908 -0.7392 -2.6310
C -1.8402 0.0019 -1.4753
H 0.2666 1.8552 2.1444
H 2.0568 -0.3948 3.8405
H 0.3089 -0.6568 5.5661
H -0.8213 0.3138 4.5945
H 0.2066 2.3265 5.6478
H 1.6430 1.3697 6.0807
H 2.3563 1.9851 3.8922
H -1.1457 -0.9573 0.3797
H 1.3927 -0.1761 -0.5709
H 0.6431 -1.7463 -0.8137
H 0.3705 0.6877 -2.6293
H 1.0382 -2.1857 -3.3640
H 1.9150 -0.7511 -3.8868
H -0.2584 -1.8884 -5.2972
H 0.2463 -0.2271 -5.5021
H -2.3051 -0.9567 -4.5158
H -1.5554 0.6151 -4.2558
H -1.2843 -1.8204 -2.4603
H -2.8270 -0.3681 -1.2015
H -1.9267 1.0634 -1.7079

O=C(NC(=O)[C@@H]1CCN1)[C@@H]1C[C@H]2CCC[C@H]2C1, C13H20N2O2

Frequencies (harmonic, cm-1): 26, 43, 55, 64, 95, 104, 122, 153, 173, 218, 236, 260, 267, 373, 386, 407, 475, 514, 534, 546, 604, 654, 709, 718, 756, 778, 794, 802, 837, 838, 847, 864, 877, 887, 918, 947, 951, 964, 969, 991, 993, 1010, 1030, 1032, 1057, 1070, 1078, 1084, 1107, 1138, 1143, 1153, 1174, 1204, 1212, 1218, 1220, 1241, 1259, 1261, 1270, 1282, 1293, 1299, 1314, 1320, 1324, 1331, 1346, 1355, 1359, 1360, 1371, 1386, 1427, 1487, 1494, 1496, 1498, 1507, 1518, 1520, 1533, 1763, 1776, 3032, 3040, 3043, 3044, 3048, 3053, 3067, 3070, 3083, 3087, 3090, 3093, 3095, 3104, 3106, 3113, 3114, 3167, 3507, 3539
Zero-point energy: 853 kJ/mol
Entropy at 298.15 K (vibrations below 60 cm^-1 counted as 60): 528.1 J/(mol K)
Rotational constants (GHz): 0.998, 0.250, 0.223

37
O=C(NC(=O)[C@@H]1CCN1)[C@@H]1C[C@H]2CCC[C@H]2C1 C13H20N2O2
O 0.2178 -0.5924 2.8986
C 0.0498 -0.1253 1.7944
N 0.6281 1.1217 1.5160
C 0.5603 1.9161 0.3985
O -0.0500 1.6736 -0.6230
C 1.4053 3.1669 0.5167
C 2.8506 3.0395 -0.0217
C 3.2755 3.8017 1.2459
N 1.9610 3.4698 1.8513
C -0.6889 -0.8200 0.6891
C -1.5315 -2.0012 1.1498
C -1.8040 -2.7567 -0.1507
C -2.9004 -2.1080 -1.0332
C -2.1718 -1.4297 -2.2004
C -0.9467 -2.3178 -2.4023
C -0.4900 -2.6256 -0.9757
C 0.2887 -1.4616 -0.3193
H 1.1752 1.5196 2.2721
H 0.8602 3.9855 0.0448
H 3.1907 2.0067 -0.0233
H 3.0543 3.4985 -0.9824
H 4.1293 3.4245 1.8035
H 3.4051 4.8685 1.0565
H 1.5059 4.2262 2.3438
H -1.2992 -0.0863 0.1650
H -2.4421 -1.7001 1.6677
H -0.9450 -2.6125 1.8369
H -2.0535 -3.7974 0.0519
H -3.5188 -1.4133 -0.4635
H -3.5629 -2.8825 -1.4218
H -2.7923 -1.3472 -3.0919
H -1.8545 -0.4215 -1.9278
H -1.2437 -3.2446 -2.8998
H -0.1657 -1.8523 -3.0035
H 0.1061 -3.5364 -0.9382
H 0.6447 -0.7353 -1.0483
H 1.1522 -1.8507 0.2239

O=C(NC(=O)[C@@H]1CCN1)[C@H]1C[C@H]2CCC[C@H]2C1, C13H20N2O2

Frequencies (harmonic, cm-1): 23, 34, 50, 64, 88, 108, 117, 123, 192, 203, 236, 253, 304, 361, 382, 404, 463, 519, 531, 558, 580, 593, 656, 710, 733, 758, 775, 797, 840, 851, 854, 878, 896, 927, 931, 943, 951, 957, 969, 987, 1008, 1027, 1030, 1049, 1057, 1078, 1083, 1094, 1108, 1133, 1139, 1142, 1200, 1204, 1218, 1234, 1238, 1241, 1254, 1260, 1270, 1274, 1295, 1311, 1320, 1320, 1327, 1331, 1348, 1350, 1359, 1361, 1378, 1386, 1425, 1490, 1495, 1495, 1496, 1507, 1514, 1519, 1534, 1761, 1776, 3025, 3028, 3031, 3037, 3041, 3044, 3055, 3059, 3064, 3084, 3093, 3094, 3095, 3102, 3110, 3113, 3120, 3167, 3507, 3537
Zero-point energy: 852 kJ/mol
Entropy at 298.15 K (vibrations below 60 cm^-1 counted as 60): 530.8 J/(mol K)
Rotational constants (GHz): 1.387, 0.198, 0.187

37
O=C(NC(=O)[C@@H]1CCN1)[C@H]1C[C@H]2CCC[C@H]2C1 C13H20N2O2
O 0.8270 -0.4644 2.3555
C 0.1177 -0.3918 1.3764
N -0.8514 -1.3889 1.1973
C -1.8172 -1.5443 0.2341
O -2.0035 -0.8210 -0.7226
C -2.7222 -2.7298 0.4981
C -4.0184 -2.4188 1.2839
C -3.7157 -3.7008 2.0798
N -2.3169 -3.6438 1.5854
C 0.2480 0.6713 0.3247
C 1.0827 1.8711 0.7627
C 1.4297 2.5694 -0.5564
C 2.8160 3.2200 -0.6572
C 3.2655 2.9203 -2.0883
C 2.8008 1.4777 -2.2894
C 1.4107 1.4460 -1.6431
C 1.0144 0.1599 -0.9099
H -0.8727 -2.1001 1.9204
H -2.9267 -3.2119 -0.4590
H -3.9196 -1.5188 1.8862
H -4.9382 -2.3830 0.7115
H -3.8073 -3.6594 3.1623
H -4.2724 -4.5585 1.6987
H -1.9282 -4.5261 1.2814
H -0.7467 0.9792 0.0023
H 1.9870 1.5100 1.2551
H 0.5594 2.5137 1.4698
H 0.6619 3.3089 -0.7902
H 3.5008 2.7350 0.0431
H 2.8061 4.2838 -0.4228
H 2.7444 3.5783 -2.7881
H 4.3360 3.0540 -2.2410
H 2.7945 1.1650 -3.3329
H 3.4727 0.8064 -1.7475
H 0.6542 1.6788 -2.3940
H 0.4179 -0.5187 -1.5159
H 1.9098 -0.3688 -0.5705

CC(=O)c1cc2ccc(-c3ccccc3)cc2o1, C16H12O2

Frequencies (harmonic, cm-1): 44, 50, 73, 78, 108, 127, 144, 222, 245, 268, 296, 352, 372, 412, 415, 454, 510, 535, 538, 584, 625, 627, 653, 659, 664, 710, 740, 763, 774, 830, 832, 860, 865, 888, 917, 936, 946, 974, 985, 990, 1006, 1016, 1034, 1045, 1057, 1085, 1102, 1149, 1173, 1196, 1203, 1215, 1256, 1294, 1315, 1333, 1337, 1353, 1379, 1399, 1450, 1471, 1480, 1484, 1513, 1545, 1599, 1621, 1632, 1652, 1667, 1746, 3052, 3123, 3172, 3178, 3180, 3188, 3191, 3198, 3204, 3208, 3209, 3269
Zero-point energy: 616 kJ/mol
Entropy at 298.15 K (vibrations below 60 cm^-1 counted as 60): 506.1 J/(mol K)
Rotational constants (GHz): 1.405, 0.178, 0.161

30
CC(=O)c1cc2ccc(-c3ccccc3)cc2o1 C16H12O2
C 3.5130 1.2453 3.7856
C 2.4606 0.2450 4.1725
O 2.3982 -0.2603 5.2754
C 1.4683 -0.1226 3.1479
C 0.4130 -0.9749 3.2108
C -0.2022 -0.9381 1.9173
C -1.3062 -1.5519 1.3133
C -1.5919 -1.2415 -0.0026
C -0.8061 -0.3341 -0.7477
C -1.1494 -0.0382 -2.1555
C -0.1455 0.1143 -3.1157
C -0.4641 0.4018 -4.4370
C -1.7934 0.5417 -4.8211
C -2.8008 0.3908 -3.8745
C -2.4818 0.1022 -2.5532
C 0.2949 0.2805 -0.1563
C 0.5619 -0.0421 1.1636
O 1.5825 0.4633 1.9078
H 3.0441 2.1778 3.4729
H 4.0847 0.8757 2.9349
H 4.1666 1.4173 4.6341
H 0.1303 -1.5435 4.0789
H -1.9161 -2.2582 1.8583
H -2.4270 -1.7229 -0.4921
H 0.8891 -0.0166 -2.8283
H 0.3253 0.5093 -5.1676
H -2.0414 0.7664 -5.8486
H -3.8363 0.5072 -4.1620
H -3.2701 0.0094 -1.8185
H 0.9000 0.9970 -0.6926

C=C(C)C(=C)CO/C=C\Oc1ccccc1, C14H16O2

Frequencies (harmonic, cm-1): 18, 35, 49, 56, 76, 123, 164, 183, 227, 238, 281, 306, 318, 379, 411, 420, 438, 459, 489, 514, 517, 596, 622, 634, 696, 704, 742, 766, 769, 774, 793, 840, 875, 896, 913, 921, 929, 940, 953, 981, 987, 999, 1016, 1021, 1042, 1051, 1061, 1069, 1099, 1168, 1174, 1188, 1216, 1266, 1303, 1324, 1338, 1354, 1380, 1392, 1420, 1426, 1441, 1461, 1491, 1491, 1504, 1513, 1530, 1639, 1648, 1649, 1686, 1733, 3034, 3071, 3096, 3126, 3131, 3157, 3161, 3184, 3187, 3192, 3203, 3209, 3212, 3214, 3250, 3252
Zero-point energy: 699 kJ/mol
Entropy at 298.15 K (vibrations below 60 cm^-1 counted as 60): 519.2 J/(mol K)
Rotational constants (GHz): 0.960, 0.323, 0.279

32
C=C(C)C(=C)CO/C=C\Oc1ccccc1 C14H16O2
C 0.7538 1.3491 3.6116
C -0.2023 1.0026 2.7369
C -1.4527 0.3176 3.2108
C -0.0787 1.2843 1.2955
C -1.0738 1.0277 0.4333
C 1.1704 1.9475 0.7760
O 2.3746 1.2365 1.0872
C 2.5080 -0.0373 0.6469
C 2.0348 -0.6244 -0.4541
O 1.3370 0.0327 -1.4372
C 0.3475 -0.6734 -2.0721
C -0.0344 -0.2012 -3.3246
C -1.0532 -0.8417 -4.0148
C -1.6883 -1.9528 -3.4649
C -1.3016 -2.4096 -2.2121
C -0.2867 -1.7714 -1.5027
H 1.6749 1.8178 3.3020
H 0.6258 1.1482 4.6662
H -1.4073 0.1474 4.2838
H -2.3390 0.9158 2.9957
H -1.5826 -0.6449 2.7145
H -2.0151 0.6034 0.7492
H -0.9629 1.2477 -0.6187
H 1.3127 2.9129 1.2596
H 1.0859 2.0972 -0.2981
H 3.1453 -0.6260 1.2907
H 2.2643 -1.6638 -0.6428
H 0.4762 0.6568 -3.7380
H -1.3477 -0.4753 -4.9880
H -2.4779 -2.4527 -4.0067
H -1.7961 -3.2637 -1.7713
H -0.0110 -2.1068 -0.5138